Enthalpies of isomers (calculated, gas phase, 298.15 K):

C11H17ClN2S (±1 kJ/mol):

| isomer | relative enthalpy (kJ/mol) |
| --- | --- |
| S[C@H]1CCCCC[C@@H]1Cn1ccc(Cl)n1 | 3.1 |
| S[C@H]1CCCCC[C@H]1Cn1ccc(Cl)n1 | 0.0 |

C10H10O3 (±2 kJ/mol):

| isomer | relative enthalpy (kJ/mol) |
| --- | --- |
| C#CCCC(=O)OC(=O)CC#CC | 328.0 |
| C#CCC(=O)/C(=C/C=C)C(=O)OC | 312.6 |
| C#C[C@H](Cc1ccco1)OC(C)=O | 254.1 |
| O=C/C=C/[C@H](O)Oc1ccccc1 | 154.1 |
| O=C(O)[C@H](c1ccccc1)[C@H]1CO1 | 111.3 |
| O=C(/C=C/C(O)O)c1ccccc1 | 102.5 |
| C=CCOc1cccc(C(=O)O)c1 | 81.2 |
| C/C(=C\Oc1ccccc1)C(=O)O | 57.0 |
| COC(=O)c1ccc(C(C)=O)cc1 | 13.5 |
| O=C(C=C(O)O)Cc1ccccc1 | 13.1 |
| Cc1ccc(CC(=O)C(=O)O)cc1 | 3.4 |
| O=C1O[C@H](O)C[C@H]1c1ccccc1 | 0.0 |

C19H31NO4 (±4 kJ/mol):

| isomer | relative enthalpy (kJ/mol) |
| --- | --- |
| C#C[C@H]1CCCCO[C@](C=C)([C@H](COC)[C@@H]2C[C@H](OCC)N2)[C@@H]1O | 409.3 |
| CC[C@H](Oc1cc(N(C)C)ccc1CO[C@H](C)C(C)C)C(=O)OC | 28.9 |
| O=C(NC[C@H]1CCOC[C@H]2CC[C@@H]2O1)O[C@@H]1CC[C@H]2CCCC[C@@H]21 | 0.0 |